Reaction enthalpies from bond strengths (computed, gas phase, 298.15 K, bond dissociation enthalpies in kcal/mol, ±0.5 kcal/mol)

O=[N+]([O-])N1CCCO1 + methane, C -> nitromethane, C[N+](=O)[O-] + C1CNOC1: ΔH -2.9 kcal/mol
  broken: N-N in O=[N+]([O-])N1CCCO1 30.1, C-H in methane, C 104.7
  formed: N-C in nitromethane, C[N+](=O)[O-] 60.5, N-H in C1CNOC1 77.2

Oc1cncnc1 + hydrogen peroxide, OO -> Oc1cnc(O)nc1 + water, O: ΔH -75.5 kcal/mol
  broken: C-H in Oc1cncnc1 110.2, O-O in hydrogen peroxide, OO 50.1
  formed: C-O in Oc1cnc(O)nc1 117.2, H-O in water, O 118.6